**Computed bond lengths and angles (gas phase, atoms numbered as in the SMILES, hydrogens last)**

C(=N\[C@H]1CCN1)/c1ccccc1

| bond | length (Å) |
| --- | --- |
| C1=N2 | 1.272 |
| N2-C3 | 1.436 |
| C3-C4 | 1.539 |
| C4-C5 | 1.538 |
| C5-N6 | 1.482 |
| C1-C7 | 1.470 |
| C7:C8 | 1.394 |
| C8:C9 | 1.391 |
| C9:C10 | 1.389 |
| C10:C11 | 1.395 |
| C11:C12 | 1.386 |
| N6-C3 | 1.480 |
| C12:C7 | 1.398 |

| angle | value (degrees) |
| --- | --- |
| N2-C1-C7 | 122.0 |
| C1-N2-C3 | 118.1 |
| N2-C3-C4 | 116.2 |
| N2-C3-N6 | 119.7 |
| C4-C3-N6 | 88.9 |
| C3-C4-C5 | 85.8 |
| C4-C5-N6 | 88.8 |
| C5-N6-C3 | 90.0 |
| C1-C7-C8 | 119.1 |
| C1-C7-C12 | 121.5 |
| C8-C7-C12 | 119.4 |
| C7-C8-C9 | 120.5 |
| C8-C9-C10 | 119.8 |
| C9-C10-C11 | 119.9 |

C#Cc1ccccc1Cl

| bond | length (Å) |
| --- | --- |
| C1#C2 | 1.207 |
| C2-C3 | 1.427 |
| C3:C4 | 1.400 |
| C4:C5 | 1.386 |
| C5:C6 | 1.391 |
| C6:C7 | 1.389 |
| C7:C8 | 1.389 |
| C8-Cl9 | 1.725 |
| C8:C3 | 1.400 |

| angle | value (degrees) |
| --- | --- |
| C1-C2-C3 | 178.7 |
| C2-C3-C4 | 120.1 |
| C2-C3-C8 | 121.7 |
| C4-C3-C8 | 118.3 |
| C3-C4-C5 | 120.9 |
| C4-C5-C6 | 119.9 |
| C5-C6-C7 | 120.2 |
| C6-C7-C8 | 119.7 |
| C7-C8-Cl9 | 119.0 |
| C7-C8-C3 | 121.1 |
| Cl9-C8-C3 | 119.9 |

NC(=O)[C@H](O)/C=C/C(=O)c1ccco1

| bond | length (Å) |
| --- | --- |
| N1-C2 | 1.349 |
| C2=O3 | 1.217 |
| C2-C4 | 1.536 |
| C4-O5 | 1.394 |
| C4-C6 | 1.499 |
| C6=C7 | 1.333 |
| C7-C8 | 1.484 |
| C8=O9 | 1.221 |
| C8-C10 | 1.465 |
| C10:C11 | 1.363 |
| C11:C12 | 1.423 |
| C12:C13 | 1.360 |
| C13:O14 | 1.351 |
| O14:C10 | 1.366 |

| angle | value (degrees) |
| --- | --- |
| N1-C2-O3 | 123.6 |
| N1-C2-C4 | 116.9 |
| O3-C2-C4 | 119.5 |
| C2-C4-O5 | 108.5 |
| C2-C4-C6 | 110.8 |
| O5-C4-C6 | 112.3 |
| C4-C6-C7 | 123.9 |
| C6-C7-C8 | 119.3 |
| C7-C8-O9 | 122.9 |
| C7-C8-C10 | 117.4 |
| O9-C8-C10 | 119.7 |
| C8-C10-C11 | 131.1 |
| C8-C10-O14 | 118.8 |
| C11-C10-O14 | 110.1 |

N[C@H](COc1ccccc1)[N+](=O)[O-]

| bond | length (Å) |
| --- | --- |
| N1-C2 | 1.408 |
| C2-C3 | 1.512 |
| C3-O4 | 1.412 |
| O4-C5 | 1.367 |
| C5:C6 | 1.390 |
| C6:C7 | 1.395 |
| C7:C8 | 1.386 |
| C8:C9 | 1.394 |
| C9:C10 | 1.385 |
| C2-N11 | 1.553 |
| N11=O12 | 1.216 |
| N11-O13 | 1.221 |
| C10:C5 | 1.394 |

| angle | value (degrees) |
| --- | --- |
| N1-C2-C3 | 111.9 |
| N1-C2-N11 | 113.7 |
| C3-C2-N11 | 106.5 |
| C2-C3-O4 | 106.1 |
| C3-O4-C5 | 117.4 |
| O4-C5-C6 | 124.0 |
| O4-C5-C10 | 115.5 |
| C6-C5-C10 | 120.5 |
| C5-C6-C7 | 119.1 |
| C6-C7-C8 | 120.9 |
| C7-C8-C9 | 119.3 |
| C8-C9-C10 | 120.5 |
| C9-C10-C5 | 119.7 |
| C2-N11-O12 | 118.2 |